Bond dissociation enthalpy by substituent, computed (gas phase, 298.15 K, from a machine-learned potential, ±0.5 kcal/mol)

substituent: molecule | product | bond dissociation enthalpy (kcal/mol)
2-thienyl: CC(C)CSSCc1cccs1 | CC(C)[CH]SSCc1cccs1 + [H] | 94.8
H: CSSCC(C)C | CSS[CH]C(C)C + [H] | 94.5
methylsulfonyl: CC(C)CSSCS(C)(=O)=O | CC(C)[CH]SSCS(C)(=O)=O + [H] | 95.4
carboxy: CC(C)CSSCC(=O)O | CC(C)[CH]SSCC(=O)O + [H] | 96.5
4-nitrophenyl: CC(C)CSSCc1ccc([N+](=O)[O-])cc1 | CC(C)[CH]SSCc1ccc([N+](=O)[O-])cc1 + [H] | 95.1
propynyl: CC#CCSSCC(C)C | CC#CCSS[CH]C(C)C + [H] | 94.4

H: COC(C)(O)C#N | [CH3] + CC([O])(O)C#N | 87.9
hydroxy: COC(O)(C#N)CO | [CH3] + N#CC([O])(O)CO | 89.9
acetoxy: COC(O)(C#N)COC(C)=O | [CH3] + CC(=O)OCC([O])(O)C#N | 90.5
trifluoromethoxy: COC(O)(C#N)COC(F)(F)F | [CH3] + N#CC([O])(O)COC(F)(F)F | 91.2
methoxymethyl: COCCC(O)(C#N)OC | COCCC([O])(O)C#N + [CH3] | 89.7
ethyl: CCCC(O)(C#N)OC | CCCC([O])(O)C#N + [CH3] | 87.4

carboxy: Nc1ccc(CC(O)(O)C(=O)O)cc1 | Nc1ccc([CH]C(O)(O)C(=O)O)cc1 + [H] | 91.4
tert-butyl: CC(C)(C)C(O)(O)Cc1ccc(N)cc1 | CC(C)(C)C(O)(O)[CH]c1ccc(N)cc1 + [H] | 90.4
4-methylphenyl: Cc1ccc(C(O)(O)Cc2ccc(N)cc2)cc1 | Cc1ccc(C(O)(O)[CH]c2ccc(N)cc2)cc1 + [H] | 90.4
cyano: N#CC(O)(O)Cc1ccc(N)cc1 | N#CC(O)(O)[CH]c1ccc(N)cc1 + [H] | 94.2
dimethylphosphino: CP(C)C(O)(O)Cc1ccc(N)cc1 | CP(C)C(O)(O)[CH]c1ccc(N)cc1 + [H] | 88.5
H: Nc1ccc(CC(O)O)cc1 | Nc1ccc([CH]C(O)O)cc1 + [H] | 94.1
trifluoromethyl: Nc1ccc(CC(O)(O)C(F)(F)F)cc1 | Nc1ccc([CH]C(O)(O)C(F)(F)F)cc1 + [H] | 91.2
isopropyl: CC(C)C(O)(O)Cc1ccc(N)cc1 | CC(C)C(O)(O)[CH]c1ccc(N)cc1 + [H] | 89.8